Bond dissociation enthalpy by substituent, calculated (isolated molecules, 298.15 K, from a machine-learned potential, ±2 kJ/mol)

substituent: molecule | product | bond dissociation enthalpy (kJ/mol)
dimethylamino: CN(C)c1cnccc1C1CC1 | CN(C)c1[c]nccc1C1CC1 + [H] | 441.2
vinyl: C=Cc1cnccc1C1CC1 | C=Cc1[c]nccc1C1CC1 + [H] | 444.7
amino: Nc1cnccc1C1CC1 | Nc1[c]nccc1C1CC1 + [H] | 445.2
cyclopropyl: c1cc(C2CC2)c(C2CC2)cn1 | [c]1nccc(C2CC2)c1C1CC1 + [H] | 445.2
methyl: Cc1cnccc1C1CC1 | Cc1[c]nccc1C1CC1 + [H] | 448.2
H: (4-pyridyl)cyclopropane, c1cc(C2CC2)ccn1 | [c]1cc(C2CC2)ccn1 + [H] | 448.4
ethynyl: C#Cc1cnccc1C1CC1 | C#Cc1[c]nccc1C1CC1 + [H] | 452.2
nitro: O=[N+]([O-])c1cnccc1C1CC1 | O=[N+]([O-])c1[c]nccc1C1CC1 + [H] | 457.0

substituent: molecule, product, bond dissociation enthalpy (kJ/mol)
4-cyanophenyl: CCC(Br)c1ccc(C#N)cc1, [CH2]C + N#Cc1ccc([CH]Br)cc1, 323.5
4-nitrophenyl: CCC(Br)c1ccc([N+](=O)[O-])cc1, [CH2]C + O=[N+]([O-])c1ccc([CH]Br)cc1, 323.7
4-(trifluoromethyl)phenyl: CCC(Br)c1ccc(C(F)(F)F)cc1, [CH2]C + FC(F)(F)c1ccc([CH]Br)cc1, 326.4
cyclopropyl: CCC(Br)C1CC1, [CH2]C + Br[CH]C1CC1, 364.5
nitro: CCC(Br)[N+](=O)[O-], [CH2]C + O=[N+]([O-])[CH]Br, 369.0
cyanomethyl: CCC(Br)CC#N, [CH2]C + N#CC[CH]Br, 379.5
trifluoromethoxy: CCC(Br)OC(F)(F)F, [CH2]C + FC(F)(F)O[CH]Br, 387.5
fluoro: CCC(F)Br, [CH2]C + F[CH]Br, 387.9